## Geometry, computed (isolated molecules, Å, at the energy minimum)

28
C9H17NO
H -0.457 2.371 1.815
H 0.872 -1.908 -0.317
H -2.575 -2.588 -1.070
H -0.162 3.697 -0.151
H -0.839 2.159 -2.184
C -0.133 2.617 -0.235
C -0.312 1.876 0.861
H 0.814 -1.215 1.823
N 2.149 0.222 1.152
H -1.046 -2.294 1.260
C 0.079 2.033 -1.601
H 0.848 2.603 -2.128
O -2.471 -2.355 -0.146
H -0.835 -3.606 0.109
C -1.106 -2.550 0.204
C 0.855 -0.129 1.733
C -0.317 0.371 0.879
C -0.424 -0.199 -0.548
C 0.459 0.559 -1.537
H 2.206 1.228 1.044
H -1.464 -0.036 -0.852
H -1.218 0.061 1.420
H 0.713 0.276 2.743
H 1.501 0.454 -1.235
H 0.358 0.110 -2.528
H -0.234 -2.012 -1.669
H 2.896 -0.048 1.777
C -0.157 -1.699 -0.622
SMILES: NC[C@H]1C=CCC[C@H]1CCO

28
C9H17NO
H 1.102 -1.978 -0.042
C -0.853 2.193 -0.848
H 0.797 1.293 -1.902
C -0.776 -1.104 1.807
H 2.999 -0.426 -0.080
H -0.737 0.458 -2.105
H -0.054 -0.488 3.619
O 3.338 -1.865 -1.442
H -0.047 -1.912 1.735
H 0.660 -1.546 -1.685
C -2.008 1.771 0.010
H 2.979 -2.179 -2.274
H -1.443 -1.331 -0.195
H -1.712 -1.548 2.166
C -1.038 -0.514 0.417
C 1.100 -1.156 -0.759
C -0.105 0.977 -1.376
N -0.232 -0.090 2.707
H -1.215 2.806 -1.675
C 2.546 -0.767 -1.010
H 2.611 0.054 -1.729
C -2.099 0.548 0.536
H -0.175 2.829 -0.271
H 0.805 0.547 0.514
H -0.903 0.657 2.834
H -2.804 2.485 0.183
C 0.243 0.003 -0.252
H -2.977 0.285 1.117
SMILES: NC[C@H]1C=CCC[C@@H]1CCO

24
C8H15Br
C -2.429 0.568 -0.132
H -3.050 0.094 -0.894
H -2.511 1.649 -0.250
C -0.943 -1.415 -0.178
C 1.321 0.740 0.802
H 1.679 1.260 -0.083
H -0.396 1.651 -1.682
C -0.433 0.562 -1.618
C -0.198 0.772 0.892
H 3.354 -2.001 0.189
H -1.324 -1.757 0.786
C -0.976 0.111 -0.263
H -2.834 0.303 0.846
C 1.965 -0.594 0.920
H 1.639 -1.213 1.748
H -0.504 0.318 1.838
H -0.493 1.822 0.941
C 2.902 -1.027 0.076
H -1.078 0.200 -2.420
H 0.062 -1.809 -0.309
H 0.569 0.171 -1.798
H 3.241 -0.411 -0.746
Br 2.013 1.847 2.291
H -1.576 -1.843 -0.957
SMILES: C=C[C@H](Br)CC(C)(C)C

18
C4H10FPS2
H 0.178 -3.211 -0.246
C 0.608 2.632 2.300
H -0.806 -1.092 1.438
F -0.763 2.674 2.135
H 0.500 0.186 -2.147
H 1.067 3.061 1.414
H 0.865 3.196 3.196
C -0.558 -0.064 -2.216
H 0.101 -3.079 -2.001
H -1.314 0.447 0.733
S 1.074 0.185 0.673
C -0.644 -0.403 0.610
H -1.145 0.849 -2.118
S 1.210 0.965 2.549
P -1.103 -1.276 -0.949
C 0.246 -2.514 -1.081
H -0.758 -0.486 -3.200
H 1.241 -2.069 -1.090
SMILES: CP(C)CSSCF

40
C15H16N6O3
N -1.678 0.568 5.433
N -0.012 -0.226 0.230
H 3.037 1.571 -1.579
C -0.656 -0.945 -2.021
O -0.847 -0.221 5.856
C 2.587 -1.471 0.089
N -1.503 -1.944 -2.013
H 3.866 -0.703 -1.460
H 1.674 -2.413 -1.641
C 1.353 0.253 -1.872
O -2.496 1.181 6.116
H -3.267 -0.949 -4.554
H 1.845 -0.397 -2.607
C -1.427 0.863 1.827
C -2.479 -0.911 -3.814
C -0.716 0.117 -2.944
C -0.950 0.268 3.024
C -1.002 0.681 0.421
N -1.642 0.148 -3.875
H 2.281 -1.159 1.091
C -2.452 1.727 2.171
C 0.385 1.109 -2.702
C 1.360 -1.940 -0.709
H -3.054 2.350 1.534
C -1.713 0.802 4.031
H 2.026 1.359 -0.155
C 0.484 -0.740 -1.054
H 4.128 0.035 0.108
N -2.461 -1.925 -2.963
N -2.617 1.680 3.513
H -0.016 1.955 -2.147
C 2.453 0.842 -1.017
H 3.258 -2.318 0.236
H 0.787 -2.683 -0.151
H 0.827 1.464 -3.631
H -3.282 2.183 4.075
H 0.250 -0.769 1.034
C 3.353 -0.319 -0.573
O -1.519 1.328 -0.478
H -0.163 -0.450 3.171
SMILES: O=C(N[C@]12CCCC[C@@H]1Cc1ncnnc12)c1c[nH]c([N+](=O)[O-])c1

31
C12H14O5
O 3.168 2.099 0.520
H -1.253 0.714 1.381
C -1.852 -1.058 -0.574
H 5.127 1.592 -1.138
C 2.497 1.960 1.775
H -3.896 -3.221 1.061
C 4.149 1.209 -1.419
C -2.325 -1.911 0.423
C -2.628 -0.866 -1.717
H 2.286 2.991 2.053
H -2.268 -0.210 -2.499
H 4.253 0.283 -1.974
C -0.799 0.946 0.420
H -1.426 1.647 -0.123
C -4.312 -2.363 -0.863
H 3.659 1.964 -2.029
C -3.850 -1.514 -1.863
O 0.440 1.654 0.644
H 0.166 -0.940 0.145
C -3.545 -2.560 0.281
C -0.556 -0.319 -0.385
H -5.260 -2.869 -0.976
O 0.864 0.326 2.419
H -4.438 -1.360 -2.757
O 3.297 1.377 2.725
C 3.341 0.961 -0.185
H -0.121 -0.052 -1.348
C 1.179 1.192 1.645
O 2.883 -0.098 0.159
H -1.727 -2.068 1.313
H 2.945 0.491 2.885
SMILES: CC(=O)O[C@H](O)C(=O)OCCc1ccccc1